# Calculated conformers (gas phase, atoms numbered as in the SMILES, hydrogens last, ±0.1 kcal/mol)

## CC(C)NC(=O)NCO

conformer: shape | energy above the lowest (kcal/mol)
1: C1-C2-N4-C5 -76°; C2-N4-C5-O6 -8°; N4-C5-N7-C8 171°; C5-N7-C8-O9 -63°; N7-C8-O9-H21 68°; hydrogen bond O9-H···O6 2.26 Å | 0.00
2: C1-C2-N4-C5 157°; C2-N4-C5-O6 5°; N4-C5-N7-C8 -173°; C5-N7-C8-O9 62°; N7-C8-O9-H21 -67°; hydrogen bond O9-H···O6 2.24 Å | 0.38
3: C1-C2-N4-C5 -170°; C2-N4-C5-O6 -159°; N4-C5-N7-C8 170°; C5-N7-C8-O9 -62°; N7-C8-O9-H21 67°; hydrogen bond O9-H···O6 2.24 Å | 1.46
4: C1-C2-N4-C5 -160°; C2-N4-C5-O6 8°; N4-C5-N7-C8 -21°; C5-N7-C8-O9 76°; N7-C8-O9-H21 54°; hydrogen bond N4-H···O9 2.19 Å | 1.78

## CO[C@@H]1C(=O)OC[C@H]1O

1: C1-O2-C3-C4 -78°; C7-C8-O9-H17 -177° | 0.00
2: C1-O2-C3-C4 -70°; C7-C8-O9-H17 175° | 1.01
3: C1-O2-C3-C4 -72°; C7-C8-O9-H17 -59° | 1.35
4: C1-O2-C3-C4 52°; C7-C8-O9-H17 175° | 2.20
5: C1-O2-C3-C4 -164°; C7-C8-O9-H17 -77° | 3.24